## Enthalpies of isomers, computed (gas phase, 298.15 K)

### C6H6O3 (±0.018 eV)

isomer	ΔH relative to the lowest isomer listed (eV)
C#CCCC(=O)C(=O)O	0.000
Oc1ccc([C@H]2CO2)o1	0.578
O=C[C@H]1C=C1CC(=O)O	0.618
CC(=O)OC1=C[C@H]1C=O	1.224

### C3H6N2S (±0.007 eV)

isomer	ΔH relative to the lowest isomer listed (eV)
N/C=C\C=N\S	0.000
N/C=C/C=N\S	0.136
N/C=C/C=N/S	0.140
N/C=C\C=N/S	0.201

### C6H10ClN (±0.008 eV)

isomer	ΔH relative to the lowest isomer listed (eV)
C=C(C)C/N=C/CCl	0.000
C=C(C)C/N=C\CCl	0.176